# Bond dissociation enthalpy by substituent (computed, gas phase, 298.15 K, ±0.4 kcal/mol)

{"substituent": "acetamido", "molecule": "CCC(N)CNC(C)=O", "product": "C[CH]C(N)CNC(C)=O + [H]", "bond_dissociation_enthalpy_kcal_per_mol": 98.8}
{"substituent": "hydroxy", "molecule": "CCC(N)CO", "product": "C[CH]C(N)CO + [H]", "bond_dissociation_enthalpy_kcal_per_mol": 99.1}
{"substituent": "ethyl", "molecule": "CCCC(N)CC", "product": "C[CH]C(N)CCC + [H]", "bond_dissociation_enthalpy_kcal_per_mol": 99.2}
{"substituent": "methoxycarbonyl", "molecule": "CCC(N)CC(=O)OC", "product": "C[CH]C(N)CC(=O)OC + [H]", "bond_dissociation_enthalpy_kcal_per_mol": 99.2}
{"substituent": "ethynyl", "molecule": "C#CCC(N)CC", "product": "C#CCC(N)[CH]C + [H]", "bond_dissociation_enthalpy_kcal_per_mol": 99.5}
{"substituent": "chloro", "molecule": "CCC(N)CCl", "product": "C[CH]C(N)CCl + [H]", "bond_dissociation_enthalpy_kcal_per_mol": 99.6}
{"substituent": "aminomethyl", "molecule": "CCC(N)CCN", "product": "C[CH]C(N)CCN + [H]", "bond_dissociation_enthalpy_kcal_per_mol": 99.7}
{"substituent": "methylsulfonyl", "molecule": "CCC(N)CS(C)(=O)=O", "product": "C[CH]C(N)CS(C)(=O)=O + [H]", "bond_dissociation_enthalpy_kcal_per_mol": 99.8}